## Geometry (computed, gas phase, Å, at the energy minimum)

27
C10H14BrNO
H 0.4331 -0.7694 -0.6244
H 2.5091 2.6169 -2.8335
O 1.8272 1.3444 -1.3461
H -1.9158 -2.4709 0.5078
H -1.4434 1.5216 -1.3595
H 0.5401 -0.4510 4.1951
Br -1.0912 -1.2512 -2.5055
C -0.0126 -0.8696 3.3638
C -1.9642 0.2724 0.3209
H 3.4713 2.5164 -1.3418
H 3.5242 1.1898 -2.5241
C 2.8869 1.9457 -2.0568
H -0.7877 -3.8135 2.2577
C -1.3848 -1.9791 1.3118
N -0.0676 -2.2042 3.3114
C -0.6147 -0.0335 2.4338
H 1.6017 -0.1843 -2.7175
H -2.5278 1.0736 0.8010
C -0.7481 -2.7322 2.2923
C -1.3264 -0.5904 1.3729
C -0.0408 -0.0908 -1.3299
H 0.5256 1.2079 -2.9494
H -2.6707 -0.3220 -0.2574
C -0.9339 0.9031 -0.6179
C 1.0090 0.5738 -2.1958
H -0.2688 1.5562 -0.0485
H -0.5296 1.0404 2.5395
SMILES: COC[C@H](Br)CCc1ccncc1

18
C5H7FO4S
H 0.9692 -1.6025 1.7426
C 0.1607 -1.2283 1.1171
C 0.5361 0.1519 0.5786
C 0.9941 -1.3133 -1.1278
H 1.1540 0.7466 1.2469
F 0.5857 -3.3307 0.0459
O -1.5099 1.4647 1.5158
H 0.1270 2.2049 -1.5031
H -0.9055 -2.1312 -0.5630
H -0.7615 -1.2149 1.6905
H -1.2833 3.0905 -0.8475
O 1.2306 -0.0492 -0.6410
H 0.2529 3.0826 0.0622
O 1.4634 -1.6994 -2.1459
O -1.7463 0.2923 -0.6678
C -0.3931 2.5157 -0.6022
S -0.9711 1.0843 0.2444
C 0.0968 -2.0640 -0.1459
SMILES: CS(=O)(=O)[C@H]1C[C@H](F)C(=O)O1